## Geometry and vibrations, calculated (isolated molecules, Å, at the energy minimum)

### CC(C)[C@]1(/C=N/c2nccs2)CCC[C@@]2(C#N)CCCOC[C@@H]21, C18H25N3OS

Harmonic vibrations (cm^-1): 16, 39, 49, 56, 84, 96, 111, 117, 139, 167, 168, 177, 206, 219, 225, 235, 258, 293, 298, 308, 325, 333, 354, 378, 393, 420, 431, 447, 474, 493, 500, 542, 568, 576, 587, 623, 626, 630, 650, 696, 731, 745, 777, 816, 830, 874, 882, 888, 891, 893, 905, 916, 926, 934, 960, 974, 976, 993, 1006, 1030, 1044, 1060, 1071, 1082, 1098, 1109, 1128, 1131, 1143, 1155, 1174, 1187, 1191, 1201, 1210, 1226, 1244, 1251, 1275, 1290, 1302, 1311, 1343, 1353, 1354, 1362, 1363, 1365, 1374, 1382, 1387, 1390, 1399, 1406, 1412, 1414, 1422, 1433, 1444, 1476, 1488, 1492, 1498, 1499, 1503, 1509, 1512, 1517, 1524, 1526, 1533, 1669, 2272, 3002, 3025, 3028, 3030, 3036, 3037, 3039, 3040, 3044, 3051, 3079, 3082, 3082, 3087, 3090, 3098, 3100, 3101, 3104, 3120, 3121, 3126, 3152, 3228, 3265
Zero-point energy: 1076.2 kJ/mol
Entropy at 298.15 K (vibrations below 60 cm^-1 counted as 60): 637.3 J/(mol K)
Rotational constants (GHz): 0.385, 0.167, 0.139

48
CC(C)[C@]1(/C=N/c2nccs2)CCC[C@@]2(C#N)CCCOC[C@@H]21
C -0.5204 1.1655 2.4343
C -0.9092 -0.2095 1.8883
C -2.3072 -0.5670 2.4017
C -0.7746 -0.3104 0.3373
C -1.5697 0.8045 -0.2904
N -1.2347 1.3498 -1.3957
C -2.1181 2.2937 -1.9216
N -3.3807 2.4428 -1.6295
C -3.9120 3.4759 -2.3555
C -3.0540 4.1116 -3.2038
S -1.5071 3.3869 -3.1088
C -1.4521 -1.5982 -0.1986
C -0.7140 -2.8578 0.2277
C 0.6946 -2.8440 -0.3422
C 1.4916 -1.5935 0.0695
C 1.8233 -1.7117 1.5004
N 2.1311 -1.8272 2.6105
C 2.8385 -1.6141 -0.6982
C 3.8909 -0.6108 -0.2293
C 3.7291 0.7793 -0.8395
O 2.3868 1.1472 -1.0842
C 1.5006 0.9592 0.0065
C 0.6755 -0.3102 -0.2300
H -0.6981 1.1941 3.5087
H -1.1159 1.9621 1.9832
H 0.5285 1.3969 2.2761
H -0.2273 -0.9330 2.3294
H -2.3335 -0.4256 3.4815
H -3.0854 0.0660 1.9735
H -2.5695 -1.6043 2.2043
H -2.4995 1.0923 0.2030
H -4.9532 3.7270 -2.2294
H -3.2569 4.9397 -3.8596
H -2.4968 -1.6296 0.1066
H -1.4480 -1.5401 -1.2908
H -0.6776 -2.9361 1.3170
H -1.2466 -3.7380 -0.1347
H 1.2503 -3.7341 -0.0437
H 0.6425 -2.8416 -1.4344
H 2.6124 -1.4644 -1.7559
H 3.2409 -2.6232 -0.5897
H 4.8819 -0.9779 -0.5006
H 3.8816 -0.5598 0.8603
H 4.2177 1.5234 -0.2010
H 4.2042 0.8160 -1.8189
H 0.8479 1.8282 0.0325
H 2.0549 0.9201 0.9487
H 0.5375 -0.3201 -1.3150

### CC(C)[C@]1(CC(=O)C2CC2)CCCCC[C@H]2CN(C#N)CC[C@H]21, C20H32N2O

Harmonic vibrations (cm^-1): 19, 43, 51, 75, 80, 94, 109, 115, 142, 155, 180, 186, 196, 214, 222, 234, 257, 264, 270, 299, 303, 317, 323, 329, 343, 367, 384, 421, 432, 465, 476, 491, 512, 534, 555, 572, 585, 609, 666, 686, 729, 765, 771, 772, 797, 822, 840, 850, 851, 878, 898, 913, 926, 932, 936, 940, 951, 962, 972, 978, 992, 1029, 1037, 1043, 1054, 1069, 1076, 1088, 1092, 1096, 1114, 1115, 1127, 1132, 1137, 1143, 1170, 1181, 1187, 1193, 1209, 1216, 1220, 1226, 1229, 1237, 1270, 1277, 1280, 1298, 1316, 1331, 1332, 1343, 1356, 1358, 1367, 1372, 1377, 1381, 1386, 1392, 1392, 1399, 1406, 1413, 1420, 1424, 1426, 1428, 1452, 1460, 1488, 1491, 1491, 1495, 1498, 1499, 1500, 1508, 1510, 1515, 1516, 1520, 1526, 1755, 2272, 2982, 2985, 3005, 3021, 3030, 3030, 3035, 3036, 3045, 3049, 3054, 3059, 3060, 3064, 3071, 3076, 3078, 3079, 3094, 3097, 3105, 3109, 3111, 3111, 3111, 3121, 3135, 3152, 3154, 3187, 3245, 3258
Zero-point energy: 1300.7 kJ/mol
Entropy at 298.15 K (vibrations below 60 cm^-1 counted as 60): 649.8 J/(mol K)
Rotational constants (GHz): 0.388, 0.162, 0.152

55
CC(C)[C@]1(CC(=O)C2CC2)CCCCC[C@H]2CN(C#N)CC[C@H]21
C -2.5368 1.9896 0.1346
C -2.1280 0.8171 -0.7578
C -3.2819 -0.1881 -0.7751
C -0.7355 0.1774 -0.4202
C 0.3551 1.2237 -0.7075
C 0.5963 1.6653 -2.1377
O -0.0877 1.3467 -3.0899
C 1.7747 2.5577 -2.3120
C 2.5723 2.3792 -3.5881
C 1.7030 3.5732 -3.4304
C -0.5753 -1.0310 -1.3834
C 0.8165 -1.6193 -1.7126
C 1.1876 -2.9245 -0.9937
C 1.9505 -2.7621 0.3255
C 1.4854 -1.5794 1.1651
C -0.0285 -1.5749 1.4271
C -0.3311 -1.9515 2.8731
N 0.1323 -0.8911 3.7729
C 0.2336 -1.2303 5.0640
N 0.3648 -1.5223 6.1819
C -0.4713 0.4179 3.5061
C -0.1923 0.8214 2.0684
C -0.7222 -0.2412 1.0955
H -2.7603 1.6646 1.1523
H -3.4456 2.4406 -0.2636
H -1.7844 2.7759 0.1834
H -2.0254 1.2006 -1.7742
H -3.1532 -0.9589 -1.5304
H -4.2113 0.3360 -0.9980
H -3.4147 -0.6783 0.1912
H 0.1634 2.1465 -0.1535
H 1.3287 0.8938 -0.3406
H 2.3176 2.8303 -1.4192
H 2.2214 1.5980 -4.2450
H 3.6412 2.5037 -3.5158
H 2.1667 4.5300 -3.2500
H 0.7763 3.5820 -3.9832
H -1.2148 -1.8437 -1.0356
H -1.0019 -0.6996 -2.3274
H 1.6109 -0.8812 -1.5758
H 0.8088 -1.8287 -2.7827
H 0.2723 -3.4990 -0.8314
H 1.7988 -3.5357 -1.6597
H 1.8675 -3.6868 0.9026
H 3.0135 -2.6307 0.1116
H 2.0227 -1.5649 2.1150
H 1.7792 -0.6638 0.6551
H -0.4941 -2.3551 0.8243
H -1.4086 -2.1122 3.0058
H 0.1870 -2.8705 3.1456
H -1.5542 0.3757 3.6815
H -0.0418 1.1325 4.2051
H 0.8845 0.9514 1.9485
H -0.6578 1.7892 1.8947
H -1.7739 -0.3952 1.3636

### CC(C)[C@]1(CC(=O)C2CC2)CCCCC[C@@H]2CN(C#N)CC[C@H]21, C20H32N2O

Harmonic vibrations (cm^-1): 38, 42, 53, 84, 97, 109, 122, 138, 142, 161, 172, 190, 210, 217, 233, 238, 252, 253, 262, 267, 300, 310, 320, 333, 348, 363, 384, 405, 410, 435, 459, 489, 503, 515, 544, 586, 608, 620, 647, 679, 726, 750, 772, 789, 801, 818, 836, 838, 858, 863, 894, 904, 917, 928, 933, 935, 940, 973, 974, 982, 1010, 1018, 1028, 1051, 1058, 1071, 1086, 1096, 1104, 1113, 1120, 1124, 1125, 1138, 1147, 1155, 1173, 1175, 1195, 1207, 1209, 1214, 1218, 1227, 1241, 1252, 1274, 1280, 1292, 1304, 1322, 1334, 1339, 1348, 1352, 1364, 1368, 1374, 1384, 1385, 1392, 1395, 1406, 1410, 1411, 1418, 1423, 1423, 1426, 1430, 1453, 1457, 1487, 1493, 1494, 1496, 1496, 1497, 1505, 1512, 1513, 1517, 1522, 1526, 1538, 1750, 2270, 2983, 2994, 2999, 3011, 3018, 3019, 3021, 3032, 3040, 3041, 3042, 3043, 3046, 3064, 3070, 3073, 3080, 3092, 3103, 3106, 3108, 3111, 3115, 3121, 3124, 3136, 3139, 3150, 3162, 3185, 3245, 3263
Zero-point energy: 1301.8 kJ/mol
Entropy at 298.15 K (vibrations below 60 cm^-1 counted as 60): 643.2 J/(mol K)
Rotational constants (GHz): 0.368, 0.220, 0.192

55
CC(C)[C@]1(CC(=O)C2CC2)CCCCC[C@@H]2CN(C#N)CC[C@H]21
C -1.2966 2.8193 -1.8713
C -0.8821 2.3137 -0.4867
C -1.9471 2.7589 0.5206
C -0.5001 0.7897 -0.4674
C 0.8877 0.7342 -1.1489
C 1.6070 -0.5619 -1.4844
O 1.0677 -1.6416 -1.6307
C 3.0633 -0.4053 -1.7371
C 3.9405 -1.6033 -1.4397
C 3.6543 -1.2499 -2.8509
C -1.4842 -0.0592 -1.3002
C -2.9778 -0.0919 -0.9618
C -3.4258 -0.6616 0.3892
C -2.7717 -1.9886 0.7999
C -1.5715 -1.8919 1.7442
C -0.3093 -1.2506 1.1718
C 0.8792 -1.6212 2.0507
N 2.0558 -0.8625 1.6166
C 3.2491 -1.4342 1.7946
N 4.3011 -1.9172 1.9106
C 1.9991 0.5757 1.9016
C 0.5426 1.0363 1.9247
C -0.4452 0.2906 1.0034
H -0.5949 2.5427 -2.6565
H -2.2784 2.4413 -2.1546
H -1.3561 3.9076 -1.8574
H 0.0329 2.8554 -0.2226
H -1.6361 2.6261 1.5549
H -2.1461 3.8217 0.3779
H -2.8887 2.2311 0.3836
H 0.8148 1.2287 -2.1249
H 1.5862 1.3555 -0.5872
H 3.4871 0.5758 -1.5822
H 3.4241 -2.4561 -1.0275
H 4.9169 -1.4005 -1.0302
H 4.4333 -0.7943 -3.4420
H 2.9471 -1.8689 -3.3817
H -1.4029 0.2782 -2.3368
H -1.1142 -1.0803 -1.3229
H -3.4324 -0.7186 -1.7346
H -3.4270 0.8941 -1.0903
H -4.5040 -0.8174 0.3146
H -3.2969 0.0712 1.1881
H -3.5227 -2.5997 1.3034
H -2.4804 -2.5462 -0.0950
H -1.3235 -2.9082 2.0667
H -1.8701 -1.3493 2.6489
H -0.1045 -1.6990 0.2038
H 1.1060 -2.6798 1.9403
H 0.6740 -1.4335 3.1123
H 2.5850 1.0907 1.1424
H 2.4605 0.7905 2.8705
H 0.1724 0.9114 2.9443
H 0.5222 2.1083 1.7328
H -1.4193 0.5437 1.4133

### CC(C)[C@]1(CC(=O)[C@H]2CCNC2)NCN[C@H]2NCCCC[C@@H]21, C17H32N4O

Harmonic vibrations (cm^-1): 31, 40, 47, 59, 65, 88, 122, 126, 147, 155, 178, 192, 207, 224, 230, 258, 260, 275, 299, 308, 339, 348, 350, 366, 385, 415, 435, 458, 471, 514, 523, 567, 580, 592, 635, 647, 702, 722, 767, 774, 775, 780, 790, 830, 849, 867, 877, 890, 916, 927, 931, 937, 948, 958, 962, 977, 979, 996, 1001, 1007, 1024, 1031, 1047, 1071, 1077, 1099, 1104, 1115, 1123, 1141, 1148, 1156, 1166, 1178, 1183, 1187, 1205, 1208, 1214, 1222, 1230, 1249, 1262, 1268, 1289, 1293, 1302, 1309, 1320, 1325, 1330, 1338, 1341, 1347, 1355, 1366, 1380, 1387, 1389, 1393, 1394, 1403, 1404, 1406, 1425, 1435, 1476, 1479, 1485, 1486, 1487, 1489, 1492, 1498, 1499, 1500, 1505, 1510, 1515, 1516, 1521, 1533, 1537, 1745, 2972, 2977, 2993, 3016, 3029, 3032, 3037, 3042, 3042, 3046, 3047, 3050, 3060, 3069, 3076, 3078, 3079, 3082, 3087, 3090, 3098, 3105, 3112, 3121, 3123, 3130, 3137, 3143, 3487, 3509, 3515, 3546
Zero-point energy: 1297.6 kJ/mol
Entropy at 298.15 K (vibrations below 60 cm^-1 counted as 60): 631.7 J/(mol K)
Rotational constants (GHz): 0.382, 0.215, 0.179

54
CC(C)[C@]1(CC(=O)[C@H]2CCNC2)NCN[C@H]2NCCCC[C@@H]21
C -0.9357 3.3969 0.7407
C -1.2519 2.0077 0.1815
C -2.4871 2.1156 -0.7161
C -0.0251 1.3439 -0.4974
C 1.1856 1.3424 0.4752
C 0.9902 0.5505 1.7509
O 0.3588 1.0097 2.6842
C 1.6760 -0.7975 1.8546
C 3.1510 -0.5545 2.2887
C 3.2235 -1.1628 3.7098
N 1.8524 -1.3017 4.1944
C 1.0979 -1.6498 2.9940
N 0.3892 2.1922 -1.6289
C 1.1702 1.5169 -2.6333
N 0.4524 0.3987 -3.2782
C -0.6439 -0.1260 -2.4657
N -0.9057 -1.4590 -2.9898
C -2.1984 -2.0090 -2.5817
C -2.0809 -2.9507 -1.3884
C -1.1235 -2.4496 -0.3079
C -1.2023 -0.9421 -0.0560
C -0.2814 -0.1287 -0.9747
H -0.5039 4.0421 -0.0241
H -0.2530 3.3454 1.5846
H -1.8562 3.8612 1.0950
H -1.5190 1.3767 1.0292
H -2.3350 2.8052 -1.5495
H -2.8075 1.1613 -1.1259
H -3.3139 2.5158 -0.1296
H 1.4036 2.3733 0.7429
H 2.0474 0.9444 -0.0626
H 1.6320 -1.3002 0.8884
H 3.3811 0.5116 2.3114
H 3.8548 -1.0253 1.6048
H 3.8162 -0.5646 4.3981
H 3.6700 -2.1570 3.6593
H 1.5213 -0.3938 4.5003
H 1.2561 -2.7078 2.7751
H 0.0348 -1.4799 3.1477
H -0.4223 2.6077 -2.0652
H 1.4454 2.2467 -3.3932
H 2.0957 1.1659 -2.1685
H 1.0962 -0.3747 -3.4093
H -1.5174 0.5190 -2.6234
H -0.8884 -1.3634 -3.9978
H -2.9019 -1.1991 -2.3477
H -2.6255 -2.5534 -3.4237
H -1.7461 -3.9309 -1.7309
H -3.0787 -3.0864 -0.9637
H -1.3334 -2.9861 0.6190
H -0.1000 -2.7034 -0.5900
H -0.9154 -0.7484 0.9782
H -2.2379 -0.6050 -0.1353
H 0.6894 -0.6399 -0.9493